## Calculated deprotonation enthalpies of O=C(CO)OCCc1ccccc1 (gas phase, 298.15 K, from a machine-learned potential, ±2 kJ/mol)

| ion formed | atom | deprotonation enthalpy (kJ/mol) |
| --- | --- | --- |
| O=C([CH-]O)OCCc1ccccc1 | C | 1532 |
| O=C(C[O-])OCCc1ccccc1 | O | 1533 |